**Tautomers (calculated, gas phase, 298.15 K, ±3 kJ/mol)**

tautomer A: tautomer B | ΔH (A to B) (kJ/mol) | ΔG (A to B) (kJ/mol)
CC(C)(C)c1cccc(N=C(O)CC=O)c1: CC(C)(C)c1cccc(NC(=O)CC=O)c1 | -50.1 | -50.6
CC(C)(C)c1cccc(N=C(O)C=CO)c1: CC(C)(C)c1cccc(NC(=O)CC=O)c1 | -38.2 | -42.3
CC(C)(C)c1cccc(NC(=O)C=CO)c1: CC(C)(C)c1cccc(NC(=O)CC=O)c1 | 7.8 | 4.2
CC(C)(C)c1cccc(NC(O)=CC=O)c1: CC(C)(C)c1cccc(NC(=O)CC=O)c1 | -16.6 | -20.4
CC(C)(C)c1cccc(NC(O)=CCN)c1: CC(C)(C)c1cccc(NC(=O)CCN)c1 | -87.4 | -87.9
CC(C)(C)c1cccc(N=C(O)CCN)c1: CC(C)(C)c1cccc(NC(=O)CCN)c1 | -50.2 | -51.2
CC(C)(C)c1cccc(NC(O)=CN)c1: CC(C)(C)c1cccc(NC(=O)CN)c1 | -99.4 | -98.2
CC(C)(C)c1cccc(NC(O)C=N)c1: CC(C)(C)c1cccc(NC(=O)CN)c1 | -93.7 | -94.1
CC(C)(C)c1cccc(N=C(O)CN)c1: CC(C)(C)c1cccc(NC(=O)CN)c1 | -55.4 | -53.4
CC(C)(C)c1cccc(N=C(O)CS(C)(=O)=O)c1: CC(C)(C)c1cccc(NC(=O)CS(C)(=O)=O)c1 | -54.8 | -55.2
CC(C)(C)c1cccc(NC(O)=CS(C)(=O)=O)c1: CC(C)(C)c1cccc(NC(=O)CS(C)(=O)=O)c1 | -59.6 | -61.5
CC(C)C=C(O)Nc1cccc(Br)c1: CC(C)CC(=O)Nc1cccc(Br)c1 | -100.8 | -100.5
CC(C)CC(O)=Nc1cccc(Br)c1: CC(C)CC(=O)Nc1cccc(Br)c1 | -45.7 | -45.6
CC(C)CC(O)=Nc1cccc(C#N)c1: CC(C)CC(=O)Nc1cccc(C#N)c1 | -40.8 | -41.9
CC(C)C=C(O)Nc1cccc(C#N)c1: CC(C)CC(=O)Nc1cccc(C#N)c1 | -100.9 | -100.3
CC(C)C=C(O)Nc1cccc(C(F)(F)F)c1: CC(C)CC(=O)Nc1cccc(C(F)(F)F)c1 | -101.2 | -100.8
CC(C)CC(O)=Nc1cccc(C(F)(F)F)c1: CC(C)CC(=O)Nc1cccc(C(F)(F)F)c1 | -46.8 | -46.8
CC(C)C=C(O)Nc1cccc(C(N)=O)c1: CC(C)CC(=O)Nc1cccc(C(N)=O)c1 | -105.9 | -104.7
CC(C)CC(=O)Nc1cccc(C(=N)O)c1: CC(C)CC(=O)Nc1cccc(C(N)=O)c1 | -49.5 | -51.0
CC(C)C=C(O)Nc1cccc(C(=N)O)c1: CC(C)CC(=O)Nc1cccc(C(N)=O)c1 | -152.4 | -154.2
CC(C)CC(O)=Nc1cccc(C(N)=O)c1: CC(C)CC(=O)Nc1cccc(C(N)=O)c1 | -44.0 | -45.6
CC(C)CC(O)=Nc1cccc(C2CC2)c1: CC(C)CC(=O)Nc1cccc(C2CC2)c1 | -45.2 | -44.9
CC(C)C=C(O)Nc1cccc(C2CC2)c1: CC(C)CC(=O)Nc1cccc(C2CC2)c1 | -105.6 | -104.3
CC(C)CC(O)=Nc1cccc(C=O)c1: CC(C)CC(=O)Nc1cccc(C=O)c1 | -49.5 | -49.0
CC(C)C=C(O)Nc1cccc(C=O)c1: CC(C)CC(=O)Nc1cccc(C=O)c1 | -102.0 | -101.5
CC(C)C=C(O)Nc1cccc(CN)c1: CC(C)CC(=O)Nc1cccc(CN)c1 | -103.3 | -104.1
CC(C)CC(O)=Nc1cccc(CN)c1: CC(C)CC(=O)Nc1cccc(CN)c1 | -44.3 | -45.1
CC(C)C=C(O)Nc1cccc(CO)c1: CC(C)CC(=O)Nc1cccc(CO)c1 | -102.9 | -102.7
CC(C)CC(O)=Nc1cccc(CO)c1: CC(C)CC(=O)Nc1cccc(CO)c1 | -47.1 | -46.9